**Conformers (computed, gas phase, atoms numbered as in the SMILES, hydrogens last, machine-learned potential, ±0.1 kcal/mol)**

**COc1ccc(/C(=C/C(F)F)C2CC2)cc1**

conformer	shape	energy above the lowest (kcal/mol)
1	C1-O2-C3-C4 -179°; C5-C6-C7-C8 -28°; C7-C8-C9-F10 132°; C6-C7-C12-C13 -55°	0.00
2	C1-O2-C3-C4 1°; C5-C6-C7-C8 -33°; C7-C8-C9-F10 127°; C6-C7-C12-C13 -122°	0.01
3	C1-O2-C3-C4 180°; C5-C6-C7-C8 -32°; C7-C8-C9-F10 -119°; C6-C7-C12-C13 -120°	0.07
4	C1-O2-C3-C4 -180°; C5-C6-C7-C8 28°; C7-C8-C9-F10 -105°; C6-C7-C12-C13 -149°	0.54

**COc1ccc(/C(=C/C2CC2)C2CC2)cc1**

conformer	shape	energy above the lowest (kcal/mol)
1	C1-O2-C3-C4 180°; C5-C6-C7-C8 -31°; C7-C8-C9-C10 -149°; C6-C7-C12-C13 -120°	0.00
2	C1-O2-C3-C4 1°; C5-C6-C7-C8 -33°; C7-C8-C9-C10 -146°; C6-C7-C12-C13 -121°	0.02
3	C1-O2-C3-C4 180°; C5-C6-C7-C8 106°; C7-C8-C9-C10 -59°; C6-C7-C12-C13 -46°	2.07
4	C1-O2-C3-C4 179°; C5-C6-C7-C8 80°; C7-C8-C9-C10 58°; C6-C7-C12-C13 -30°	2.13
5	C1-O2-C3-C4 -1°; C5-C6-C7-C8 -51°; C7-C8-C9-C10 -149°; C6-C7-C12-C13 -78°	2.72

**COc1ccc(/C(=C\C2CC2)C2CC2)cc1**

conformer	shape	energy above the lowest (kcal/mol)
1	C1-O2-C3-C4 -180°; C5-C6-C7-C8 135°; C7-C8-C9-C10 -154°; C6-C7-C12-C13 93°	0.00
2	C1-O2-C3-C4 0°; C5-C6-C7-C8 -137°; C7-C8-C9-C10 -134°; C6-C7-C12-C13 -162°	0.01
3	C1-O2-C3-C4 -2°; C5-C6-C7-C8 49°; C7-C8-C9-C10 -138°; C6-C7-C12-C13 75°	0.68
4	C1-O2-C3-C4 180°; C5-C6-C7-C8 -54°; C7-C8-C9-C10 -151°; C6-C7-C12-C13 -152°	0.70